Proton affinities (calculated, gas phase, 298.15 K, from a machine-learned potential, ±1.8 kJ/mol)

FCN1CC1:

ion formed: atom | proton affinity (kJ/mol)
FC[NH+]1CC1: N | 885

FN1CC1:

F[NH+]1CC1: N | 811

Fc1ccc(N2CC2S)cc1:

Fc1ccc([NH+]2CC2S)cc1: N | 909
Fc1ccc(N2CC2[SH2+])cc1: S | 782

N#CC1CN1CF:

N#CC1C[NH+]1CF: N | 821
[NH+]#CC1CN1CF: N | 786